**Calculated heats of reaction (gas phase, 298.15 K, ±0.7 kcal/mol)**

reaction	ΔH (kcal/mol)	Gibbs energy of reaction (kcal/mol)	log10 K
CS(=O)(=O)c1c[nH]c(Cl)n1 + chlorine (ClCl) → CS(=O)(=O)c1nc(Cl)[nH]c1Cl + hydrogen chloride (Cl)	-25.0	-24.4	17.9
CS(=O)(=O)c1c[nH]c(Cl)n1 + chlorine (ClCl) → O=S(=O)(CCl)c1c[nH]c(Cl)n1 + hydrogen chloride (Cl)	-25.5	-24.9	18.2
NCc1ccc(C(N)=O)s1 + nitric acid (O[N+](=O)[O-]) → NCc1cc([N+](=O)[O-])c(C(N)=O)s1 + water (O)	-26.3	-24.1	17.7
NCc1ccc(C(N)=O)s1 + chlorine (ClCl) → NC(=O)c1ccc(C(N)Cl)s1 + hydrogen chloride (Cl)	-32.1	-31.0	22.8
CC(=O)OC(N)CCN + chlorine (ClCl) → CC(=O)OC(N)CC(N)Cl + hydrogen chloride (Cl)	-31.9	-30.9	22.6
CC(=O)OC(N)CCN + methane (C) → CC(=O)OC(C)N + ethylamine (CCN)	3.5	1.5	-1.1
N#CCS(=O)(=O)NCCO + methane (C) → ethanol (CCO) + CNS(=O)(=O)CC#N	6.2	3.7	-2.7
N#CCS(=O)(=O)NCCO + methane (C) → CCNS(=O)(=O)CC#N + methanol (CO)	7.1	4.9	-3.6
C=CC1CCCC([N+](=O)[O-])C1 + hydrogen bromide (Br) → O=[N+]([O-])C1CCCC(CCBr)C1	-17.1	-5.8	4.3
C=CC1CCCC([N+](=O)[O-])C1 + water (O) → CC(O)C1CCCC([N+](=O)[O-])C1	-11.9	-0.6	0.4
CC(C)c1cscc1F + chlorine (ClCl) → CC(CCl)c1cscc1F + hydrogen chloride (Cl)	-28.6	-28.1	20.6
CC(C)c1cscc1F + chlorine (ClCl) → CC(C)(Cl)c1cscc1F + hydrogen chloride (Cl)	-31.4	-30.3	22.2
NC(Oc1cnc(C(=O)O)cn1)c1nnon1 + chlorine (ClCl) → NC(Cl)(Oc1cnc(C(=O)O)cn1)c1nnon1 + hydrogen chloride (Cl)	-25.0	-24.1	17.7
NC(Oc1cnc(C(=O)O)cn1)c1nnon1 + chlorine (ClCl) → NC(Oc1ncc(C(=O)O)nc1Cl)c1nnon1 + hydrogen chloride (Cl)	-26.9	-26.2	19.2